# Bond dissociation enthalpy by substituent, calculated (isolated molecules, 298.15 K, from a machine-learned potential, ±1.9 kJ/mol)

| substituent | molecule | product | bond dissociation enthalpy (kJ/mol) |
| --- | --- | --- | --- |
| aminomethyl | CC(S)CCCN | CC(S)[CH]CCN + [H] | 409.0 |
| ethynyl | C#CCCC(C)S | C#CC[CH]C(C)S + [H] | 414.0 |
| acetoxy | CC(=O)OCCC(C)S | CC(=O)OC[CH]C(C)S + [H] | 415.4 |
| formyl | CC(S)CCC=O | CC(S)[CH]CC=O + [H] | 413.5 |
| chloro | CC(S)CCCl | CC(S)[CH]CCl + [H] | 409.6 |

| substituent | molecule | product | bond dissociation enthalpy (kJ/mol) |
| --- | --- | --- | --- |
| ethyl | CCCC(=O)NCSC | [CH2]CC + CSCN[C]=O | 369.6 |
| hydroxy | CSCNC(=O)CO | CSCN[C]=O + [CH2]O | 359.8 |
| sulfooxy | CSCNC(=O)COS(=O)(=O)O | CSCN[C]=O + [CH2]OS(=O)(=O)O | 390.6 |
| H | CSCNC(C)=O | CSCN[C]=O + [CH3] | 370.1 |
| methoxycarbonyl | COC(=O)CC(=O)NCSC | [CH2]C(=O)OC + CSCN[C]=O | 354.1 |